## Electron affinities of radicals (calculated, gas phase, 298.15 K, machine-learned potential, ±2 kJ/mol)

{"radical": "C=CC=C(B([O])O)C(=O)c1cccs1", "anion": "C=CC=C(B([O-])O)C(=O)c1cccs1", "electron_affinity_kj_per_mol": 322.7}